## Heart of single atoms of C and O, C8O12, computed

Start (Å):
C (0.01, 1.42, 0.12); C (0.62, 2.73, 0.04); C (1.80, 3.38, 0.02); O (3.29, 3.35, 0.01); O (4.23, 2.44, -0.13); C (4.70, 1.08, 0.09); O (4.23, -0.17, 0.01); O (3.33, -1.30, -0.01); O (2.26, -2.30, 0.02); C (1.21, -3.30, -0.01); C (0.27, -4.34, -0.03); O (-1.28, -3.18, -0.03); O (-2.25, -2.32, 0.03); O (-3.38, -1.38, -0.01); C (-4.20, -0.25, -0.01); O (-4.66, 1.08, -0.04); O (-4.27, 2.35, 0.17); O (-3.23, 3.39, -0.03); O (-1.80, 3.37, -0.01); C (-0.63, 2.73, -0.02)

Relaxed: C4O2, 2 CO2 (carbon dioxide), C2O, 2 O2 (oxygen) and O
Energy released: 36.0 eV, ±2%

Heated to 2200 K, 1.5 ps at each temperature: C3O, 2 CO2, 3 CO (carbon monoxide) and 2 O2

* * *

## Ladder of single atoms of Br and K, K8Br8

Start (Å):
K (0.13, 3.38, 0.04); K (-0.07, 6.48, -0.04); K (0.03, 9.84, -0.04); K (0.06, 12.96, 0.05); K (0.00, 16.22, -0.00); K (-0.02, 19.66, -0.03); Br (6.77, -0.12, 0.04); Br (6.83, 3.29, -0.09); Br (6.87, 6.56, 0.12); Br (6.81, 9.82, -0.01); Br (6.86, 13.02, 0.11); Br (6.81, 16.32, -0.06); Br (6.86, 19.66, 0.08); K (3.46, 3.73, -0.06); Br (3.50, 10.23, 0.00); K (3.35, 16.74, -0.06)

Relaxed: K8Br8
Energy released: 30.4 eV, ±2%

Relaxed positions (Å):
K 2.65 5.82 0.35
K 5.50 9.15 -0.38
K 2.59 10.41 -3.36
K 1.84 11.50 0.83
K 1.53 15.69 -0.24
K 5.08 13.45 -1.50
Br 2.74 2.95 1.39
Br 5.78 6.20 0.66
Br 5.61 10.77 -3.08
Br 1.85 13.10 -1.97
Br 4.98 11.81 1.27
Br 1.28 14.15 2.44
Br 4.57 16.17 0.04
K 5.68 3.35 1.69
Br 2.24 8.74 -0.73
K 4.35 14.53 2.66

* * *

## Wheel of single atoms of C and N, C9N18

Start (Å):
C 3.89 0.02 -0.03
N 3.65 1.21 0.07
C 2.91 2.42 -0.06
N 1.96 3.30 0.15
C 0.61 3.59 -0.16
N -0.72 3.73 -0.02
N -1.89 3.34 0.05
C -2.86 2.48 -0.08
N -3.41 1.19 -0.07
N -3.80 0.04 -0.03
N -3.42 -1.22 0.13
N -2.72 -2.44 0.01
N -1.93 -3.31 0.03
N -0.64 -3.61 -0.10
C 0.70 -3.58 0.07
N 1.86 -3.27 -0.12
C 2.86 -2.26 -0.03
N 3.40 -1.31 0.02
N -2.56 0.00 0.08
N -1.24 0.04 -0.04
C -0.03 -0.04 -0.13
N 1.40 0.03 -0.00
N 2.55 0.04 0.06
C 0.02 -2.60 -0.09
C -0.07 -1.30 -0.07
N 0.02 1.17 -0.08
N -0.02 2.45 -0.11

Relaxed: C7N6, CN6, CN2 and 2 N2
Energy released: 70.1 eV, ±2%

Relaxed positions (Å):
C 5.83 -0.75 -0.75
N 4.25 2.53 0.14
C 3.10 2.41 0.10
N 1.80 2.15 0.04
C 0.79 2.90 0.06
N -2.56 4.82 0.31
N -3.24 3.96 0.15
C -4.09 2.93 -0.04
N -5.35 3.12 -0.47
N -5.81 1.89 -0.51
N -4.89 -2.56 0.05
N -3.83 -2.33 -0.07
N -1.69 -4.75 -0.34
N -0.65 -4.43 -0.20
C 2.29 -2.81 -0.08
N 2.91 -3.87 -0.07
C 4.20 -4.14 0.08
N 5.30 -4.47 0.21
N -4.85 1.01 -0.12
N -3.75 1.65 0.19
C 0.22 0.42 -0.10
N 4.23 -0.42 1.05
N 5.03 -0.58 0.18
C 1.54 -1.78 -0.11
C 0.86 -0.70 -0.10
N -0.66 1.28 -0.10
N -0.50 2.65 -0.02

Heated to 2200 K, 1.5 ps at each temperature: C6N5, C2N3, CN4 and 3 N2 (nitrogen)